Effects of one substituent (computed, gas phase, 298.15 K, ±0.6 kcal/mol):

**Bond dissociation enthalpy**

substituent,molecule,product,bond dissociation enthalpy (kcal/mol)
dimethylphosphino,CP(C)NC(=S)NCO,CP(C)NC(=S)[N]CO + [H],96.3
4-nitrophenyl,O=[N+]([O-])c1ccc(NC(=S)NCO)cc1,O=[N+]([O-])c1ccc(NC(=S)[N]CO)cc1 + [H],100.1
H,NC(=S)NCO,NC(=S)[N]CO + [H],100.4
4-(trifluoromethyl)phenyl,OCNC(=S)Nc1ccc(C(F)(F)F)cc1,OC[N]C(=S)Nc1ccc(C(F)(F)F)cc1 + [H],101.3
methylsulfinyl,CS(=O)NC(=S)NCO,CS(=O)NC(=S)[N]CO + [H],102.0
2-thienyl,OCNC(=S)Nc1cccs1,OC[N]C(=S)Nc1cccs1 + [H],102.3
chloro,OCNC(=S)NCl,OC[N]C(=S)NCl + [H],103.6
fluoro,OCNC(=S)NF,OC[N]C(=S)NF + [H],105.6

substituent,molecule,product,bond dissociation enthalpy (kcal/mol)
chloromethyl,ClCC(Cl)CCCc1ccccc1,ClC[CH]CCCc1ccccc1 + [Cl],83.7
2-hydroxyethyl,OCCC(Cl)CCCc1ccccc1,OCC[CH]CCCc1ccccc1 + [Cl],84.8
carboxymethyl,O=C(O)CC(Cl)CCCc1ccccc1,O=C(O)C[CH]CCCc1ccccc1 + [Cl],85.0
H,ClCCCCc1ccccc1,[Cl] + [CH2]CCCc1ccccc1,85.1
methyl,CC(Cl)CCCc1ccccc1,C[CH]CCCc1ccccc1 + [Cl],85.5
allyl,C=CCC(Cl)CCCc1ccccc1,C=CC[CH]CCCc1ccccc1 + [Cl],86.2
ethyl,CCC(Cl)CCCc1ccccc1,CC[CH]CCCc1ccccc1 + [Cl],86.4

**Deprotonation enthalpy**

substituent,molecule,product,deprotonation enthalpy (kcal/mol)
methylsulfonyl,CS(=O)(=O)CNC(=O)C(N)C(=O)O,CS(=O)(=O)CNC(=O)[C-](N)C(=O)O,327.5
chloro,NC(C(=O)O)C(=O)NCCl,N[C-](C(=O)O)C(=O)NCCl,332.1
hydroxy,NC(C(=O)O)C(=O)NCO,N[C-](C(=O)O)C(=O)NCO,335.1
mercapto,NC(C(=O)O)C(=O)NCS,N[C-](C(=O)O)C(=O)NCS,335.4
formyl,NC(C(=O)O)C(=O)NCC=O,N[C-](C(=O)O)C(=O)NCC=O,337.1
phenyl,NC(C(=O)O)C(=O)NCc1ccccc1,N[C-](C(=O)O)C(=O)NCc1ccccc1,339.6
dimethylamino,CN(C)CNC(=O)C(N)C(=O)O,CN(C)CNC(=O)[C-](N)C(=O)O,340.2
benzyl,NC(C(=O)O)C(=O)NCCc1ccccc1,N[C-](C(=O)O)C(=O)NCCc1ccccc1,340.5
vinyl,C=CCNC(=O)C(N)C(=O)O,C=CCNC(=O)[C-](N)C(=O)O,340.9
isopropyl,CC(C)CNC(=O)C(N)C(=O)O,CC(C)CNC(=O)[C-](N)C(=O)O,341.9
ethyl,CCCNC(=O)C(N)C(=O)O,CCCNC(=O)[C-](N)C(=O)O,342.5
cyclopropyl,NC(C(=O)O)C(=O)NCC1CC1,N[C-](C(=O)O)C(=O)NCC1CC1,343.2